**Computed geometry (gas phase, Å, at the energy minimum)**

CO[C@H]1NCC[C@H](CNO)N1, C6H15N3O2:

Rotational constants (GHz): 2.009, 0.604, 0.510

26
CO[C@H]1NCC[C@H](CNO)N1 C6H15N3O2
C 0.589 2.475 -2.202
O 0.309 1.219 -1.616
C 1.108 0.952 -0.479
N 0.805 1.907 0.564
C -0.528 1.699 1.132
C -0.773 0.254 1.554
C -0.470 -0.674 0.389
C -0.580 -2.132 0.788
N -0.356 -2.962 -0.391
O -0.553 -4.330 0.002
N 0.895 -0.407 -0.062
H 1.652 2.560 -2.449
H 0.006 2.532 -3.117
H 0.320 3.294 -1.536
H 2.163 1.070 -0.746
H 1.504 1.806 1.289
H -0.648 2.381 1.971
H -1.259 1.984 0.372
H -0.114 -0.004 2.388
H -1.805 0.121 1.883
H -1.199 -0.470 -0.410
H -1.557 -2.326 1.241
H 0.196 -2.368 1.514
H -1.124 -2.797 -1.035
H 0.281 -4.739 -0.237
H 1.139 -1.046 -0.808

CO[C@H]1NCC[C@H](OC(F)(F)F)[C@@H]1[N+](=O)[O-], C7H11F3N2O4:

Rotational constants (GHz): 0.779, 0.380, 0.340

27
CO[C@H]1NCC[C@H](OC(F)(F)F)[C@@H]1[N+](=O)[O-] C7H11F3N2O4
C -0.846 -2.970 1.133
O -0.685 -1.562 1.053
C 0.573 -1.179 0.565
N 0.763 -1.631 -0.788
C -0.120 -0.971 -1.745
C -0.044 0.554 -1.696
C -0.317 1.025 -0.286
O -0.116 2.451 -0.238
C -1.041 3.143 0.441
F -1.168 2.729 1.708
F -2.256 3.039 -0.113
F -0.693 4.413 0.446
C 0.565 0.351 0.760
N 1.963 0.882 0.692
O 2.653 0.566 -0.271
O 2.330 1.593 1.609
H -1.826 -3.141 1.567
H -0.080 -3.405 1.779
H -0.784 -3.430 0.149
H 1.375 -1.611 1.175
H 1.731 -1.496 -1.047
H -1.141 -1.294 -1.533
H 0.131 -1.330 -2.740
H 0.941 0.898 -2.010
H -0.787 0.996 -2.359
H -1.346 0.788 -0.013
H 0.227 0.595 1.761

CO[C@H]1NCC[C@@H](OC(F)(F)F)[C@@H]1[N+](=O)[O-], C7H11F3N2O4:

Rotational constants (GHz): 0.911, 0.361, 0.288

27
CO[C@H]1NCC[C@@H](OC(F)(F)F)[C@@H]1[N+](=O)[O-] C7H11F3N2O4
C -3.551 -0.607 -0.465
O -2.437 -0.539 0.415
C -1.285 -0.070 -0.206
N -1.355 1.356 -0.435
C -0.109 1.871 -0.991
C 1.107 1.555 -0.122
C 1.190 0.062 0.135
O 2.210 -0.227 1.111
C 3.374 -0.677 0.618
F 3.907 0.168 -0.277
F 4.221 -0.814 1.617
F 3.247 -1.852 0.000
C -0.118 -0.446 0.710
N -0.064 -1.936 0.839
O 0.089 -2.567 -0.198
O -0.182 -2.414 1.951
H -3.335 -1.283 -1.295
H -4.378 -1.001 0.116
H -3.804 0.379 -0.853
H -1.132 -0.559 -1.176
H -1.570 1.814 0.445
H -0.206 2.946 -1.127
H 0.018 1.434 -1.984
H 1.021 2.067 0.839
H 2.026 1.892 -0.598
H 1.403 -0.487 -0.784
H -0.285 -0.065 1.715